Acidities of CS(=O)(=O)NC(=S)NOc1ccccc1, computed (isolated molecules, 298.15 K, from a machine-learned potential, ±0.6 kcal/mol)

ion formed,atom,deprotonation enthalpy (kcal/mol)
CS(=O)(=O)[N-]C(=S)NOc1ccccc1,N,318.8
CS(=O)(=O)NC(=S)[N-]Oc1ccccc1,N,319.8
[CH2-]S(=O)(=O)NC(=S)NOc1ccccc1,C,343.7